Proton affinities (computed, isolated molecules, 298.15 K, machine-learned potential, ±0.5 kcal/mol)

CC(=O)Oc1ccnc(Cl)n1:

ion formed,atom,proton affinity (kcal/mol)
CC(=O)Oc1cc[nH+]c(Cl)n1,N,213.0
CC(=O)Oc1ccnc(Cl)[nH+]1,N,212.4

CC(=O)Oc1ccnc(O)n1:

ion formed,atom,proton affinity (kcal/mol)
CC(=O)Oc1cc[nH+]c(O)n1,N,219.0
CC(=O)Oc1ccnc(O)[nH+]1,N,218.1
CC(=O)Oc1ccnc([OH2+])n1,O,176.4